## Reaction energies (computed, isolated molecules, 298.15 K, ±0.8 kcal/mol)

| reaction | reaction enthalpy (kcal/mol) | Gibbs energy of reaction (kcal/mol) |
| --- | --- | --- |
| CC(=O)NC1CCCCC1N + ClCl ⇌ CC(=O)NC1CCC(Cl)CC1N + Cl | -31.6 | -31.0 |
| CC(=O)NC1CCCCC1N + ClCl ⇌ CC(=O)NC1C(N)CCCC1Cl + Cl | -31.5 | -30.8 |
| CC(=O)NC1CCCCC1N + O ⇌ CC(=O)O + NC1CCCCC1N | 6.0 | 4.6 |
| CC(=O)NC1CCCCC1N + C ⇌ CC + NC1CCCCC1NC=O | 8.8 | 8.5 |
| CC(=O)NC1CCCCC1N(C)C + C ⇌ CC + CN(C)C1CCCCC1NC=O | 8.7 | 8.6 |
| CC(=O)NC1CCCCC1N(C)C + ClCl ⇌ CC(=O)NC1CCCC(Cl)C1N(C)C + Cl | -29.2 | -28.4 |
| CC(=O)NC1CCCCC1N(C)C + ClCl ⇌ CC(=O)NC1(Cl)CCCCC1N(C)C + Cl | -27.0 | -25.1 |
| CC(=O)NC1CCCCC1N(C)C + O ⇌ CC(=O)O + CN(C)C1CCCCC1N | 6.5 | 5.1 |
| CC(=O)NC1CCCCC1OC(C)=O + ClCl ⇌ CC(=O)NC1C(Cl)CCCC1OC(C)=O + Cl | -31.4 | -30.7 |
| CC(=O)NC1CCCCC1OC(C)=O + C ⇌ CC + CC(=O)NC1CCCCC1OC=O | 10.4 | 10.0 |
| CC(=O)NC1CCCCC1OC(C)=O + ClCl ⇌ CC(=O)OC1CCCCC1NC(=O)CCl + Cl | -25.9 | -24.0 |
| CC(=O)NC1CCCCC1OC(C)=O + O ⇌ CC(=O)NC1CCCCC1O + CC(=O)O | 3.8 | 2.3 |
| CC(=O)NC1CCCCC1OC(C)=O + O ⇌ CC(=O)O + CC(=O)OC1CCCCC1N | 6.8 | 5.0 |
| CC(=O)OC1CCCCC1Br ⇌ CC(=O)OC1C=CCCC1 + Br | 18.2 | 7.1 |
| CC(=O)OC1CCCCC1Br + ClCl ⇌ O=C(CCl)OC1CCCCC1Br + Cl | -22.9 | -21.8 |
| CC(=O)OC1CCCCC1Br + Cl ⇌ CC(=O)OC1CCCCC1Cl + Br | 2.0 | 1.9 |
| CC(=O)OC1CCCCC1Br + ClCl ⇌ CC(=O)OC1CCCC(Cl)C1Br + Cl | -28.7 | -27.5 |
| CC(=O)OC1CCCCC1Br + O ⇌ CC(=O)O + OC1CCCCC1Br | 1.7 | 0.4 |
| CC(=O)OC1CCCCC1Br ⇌ CC(=O)OC1=CCCCC1 + Br | 18.8 | 7.5 |
| CC(=O)OC1CCCCC1Br + N ⇌ CC(=O)OC1CCCCC1N + Br | 4.0 | 4.6 |
| CC(=O)OC1CCCCC1Br + C ⇌ CC + O=COC1CCCCC1Br | 10.3 | 10.1 |
| CC(=O)OC1CCCCC1C(C)=O + CO ⇌ COC(C)(O)C1CCCCC1OC(C)=O | -9.1 | 5.5 |
| CC(=O)OC1CCCCC1C(C)=O + C#N ⇌ CC(=O)OC1CCCCC1C(C)(O)C#N | -11.3 | 1.3 |
| CC(=O)OC1CCCCC1C(C)=O + ClCl ⇌ CC(=O)OC1CCC(Cl)CC1C(C)=O + Cl | -31.7 | -30.5 |
| CC(=O)OC1CCCCC1C(C)=O + O ⇌ CC(=O)OC1CCCCC1C(C)(O)O | -5.5 | 7.4 |
| CC(=O)OC1CCCCC1C(C)=O + ClCl ⇌ CC(=O)C1CCCCC1OC(=O)CCl + Cl | -23.3 | -21.8 |
| CC(=O)OC1CCCCC1C(C)=O + NO ⇌ CC(=O)OC1CCCCC1C(C)=NO + O | -11.3 | -9.2 |
| CC(=O)OC1CCCCC1C(C)=O + C ⇌ CC + CC(=O)OC1CCCCC1C=O | 10.4 | 9.7 |
| CC(=O)OC1CCCCC1C(C)=O + [H][H] ⇌ CC(=O)OC1CCCCC1C(C)O | -13.0 | -3.8 |
| CC(=O)OC1CCCCC1C(C)C + C ⇌ CC + CC(C)C1CCCCC1OC=O | 9.9 | 9.7 |
| CC(=O)OC1CCCCC1C(C)C + O ⇌ CC(=O)O + CC(C)C1CCCCC1O | 4.6 | 3.2 |
| CC(=O)OC1CCCCC1C(C)C + ClCl ⇌ CC(=O)OC1CCCC(Cl)C1C(C)C + Cl | -30.4 | -29.3 |
| CC(=O)OC1CCCCC1C(C)C + ClCl ⇌ CC(=O)OC1(Cl)CCCCC1C(C)C + Cl | -26.6 | -25.1 |
| CC(=O)OC1CCCCC1C(N)=O + ClCl ⇌ NC(=O)C1CCCCC1OC(=O)CCl + Cl | -23.4 | -22.7 |
| CC(=O)OC1CCCCC1C(N)=O + ClCl ⇌ CC(=O)OC1C(Cl)CCCC1C(N)=O + Cl | -30.6 | -30.4 |
| CC(=O)OC1CCCCC1C(N)=O + C ⇌ CC(=O)OC1CCCCC1C + NC=O | 8.4 | 5.3 |
| CC(=O)OC1CCCCC1C(N)=O + C ⇌ CC + NC(=O)C1CCCCC1OC=O | 10.4 | 9.5 |
| CC(=O)OC1CCCCC1C(N)=O + O ⇌ CC(=O)O + NC(=O)C1CCCCC1O | 2.2 | 0.6 |
| CC(=O)OC1CCCCC1C(N)=O + O ⇌ CC(=O)OC1CCCCC1C(=O)O + N | 1.5 | 1.0 |
| CC(=O)OC1CCCCC1C1CC1 + [H][H] ⇌ CC(=O)OC1CCCCC1C(C)C | -36.0 | -27.9 |
| CC(=O)OC1CCCCC1C1CC1 + [H][H] ⇌ CCCC1CCCCC1OC(C)=O | -35.4 | -28.0 |
| CC(=O)OC1CCCCC1C1CC1 + C ⇌ CC + O=COC1CCCCC1C1CC1 | 11.2 | 11.2 |
| CC(=O)OC1CCCCC1C1CC1 + O ⇌ CC(=O)O + OC1CCCCC1C1CC1 | 3.3 | 2.2 |
| CC(=O)OC1CCCCC1C1CC1 + ClCl ⇌ CC(=O)OC1CC(Cl)CCC1C1CC1 + Cl | -31.3 | -30.7 |
| CC(=O)OC1CCCCC1C1CC1 + ClCl ⇌ CC(=O)OC1CCC(Cl)CC1C1CC1 + Cl | -32.4 | -31.5 |